**Proton affinity by substituent, computed (isolated molecules, 298.15 K, machine-learned potential, ±0.6 kcal/mol)**

| substituent | molecule | product | proton affinity (kcal/mol) |
| --- | --- | --- | --- |
| chloro | CSc1cccc(S(=O)(=O)NCCl)c1 | CSc1cccc(S(=O)(=[OH+])NCCl)c1 | 192.5 |
| H | CNS(=O)(=O)c1cccc(SC)c1 | CNS(=O)(=[OH+])c1cccc(SC)c1 | 199.1 |
| methyl | CCNS(=O)(=O)c1cccc(SC)c1 | CCNS(=O)(=[OH+])c1cccc(SC)c1 | 200.6 |
| cyclopropyl | CSc1cccc(S(=O)(=O)NCC2CC2)c1 | CSc1cccc(S(=O)(=[OH+])NCC2CC2)c1 | 201.8 |
| tert-butyl | CSc1cccc(S(=O)(=O)NCC(C)(C)C)c1 | CSc1cccc(S(=O)(=[OH+])NCC(C)(C)C)c1 | 202.1 |
| isopropyl | CSc1cccc(S(=O)(=O)NCC(C)C)c1 | CSc1cccc(S(=O)(=[OH+])NCC(C)C)c1 | 202.1 |
| acetoxy | CSc1cccc(S(=O)(=O)NCOC(C)=O)c1 | CSc1cccc(S(=O)(=[OH+])NCOC(C)=O)c1 | 203.8 |
| methoxycarbonyl | COC(=O)CNS(=O)(=O)c1cccc(SC)c1 | COC(=O)CNS(=O)(=[OH+])c1cccc(SC)c1 | 207.6 |

| substituent | molecule | product | proton affinity (kcal/mol) |
| --- | --- | --- | --- |
| cyano | N#CNC(=O)O | N#CNC(=O)[OH2+] | 150.9 |
| trifluoromethyl | O=C(O)NC(F)(F)F | O=C([OH2+])NC(F)(F)F | 157.2 |
| ethynyl | C#CNC(=O)O | C#CNC(=O)[OH2+] | 164.7 |
| chloromethyl | O=C(O)NCCl | O=C([OH2+])NCCl | 167.8 |
| mercapto | O=C(O)NS | O=C([OH2+])NS | 169.2 |
| 2-furyl | O=C(O)Nc1ccco1 | O=C([OH2+])Nc1ccco1 | 172.8 |
| propargyl | C#CCNC(=O)O | C#CCNC(=O)[OH2+] | 174.9 |
| benzyl | O=C(O)NCc1ccccc1 | O=C([OH2+])NCc1ccccc1 | 180.4 |

| substituent | molecule | product | proton affinity (kcal/mol) |
| --- | --- | --- | --- |
| acetyl | CC(=O)c1ccc2nc(C)[nH]c2c1 | CC(=O)c1ccc2[nH+]c(C)[nH]c2c1 | 228.3 |
| carbamoyl | Cc1nc2ccc(C(N)=O)cc2[nH]1 | Cc1[nH]c2cc(C(N)=O)ccc2[nH+]1 | 228.7 |
| methoxycarbonyl | COC(=O)c1ccc2nc(C)[nH]c2c1 | COC(=O)c1ccc2[nH+]c(C)[nH]c2c1 | 229.3 |
| vinyl | C=Cc1ccc2nc(C)[nH]c2c1 | C=Cc1ccc2[nH+]c(C)[nH]c2c1 | 232.4 |
| phenyl | Cc1nc2ccc(-c3ccccc3)cc2[nH]1 | Cc1[nH]c2cc(-c3ccccc3)ccc2[nH+]1 | 233.3 |
| hydroxymethyl | Cc1nc2ccc(CO)cc2[nH]1 | Cc1[nH]c2cc(CO)ccc2[nH+]1 | 234.2 |
| acetamido | CC(=O)Nc1ccc2nc(C)[nH]c2c1 | CC(=O)Nc1ccc2[nH+]c(C)[nH]c2c1 | 234.3 |
| benzyl | Cc1nc2ccc(Cc3ccccc3)cc2[nH]1 | Cc1[nH]c2cc(Cc3ccccc3)ccc2[nH+]1 | 235.1 |